## Weakest bonds (computed, isolated molecules, 298.15 K, machine-learned potential, ±0.5 kcal/mol)

{"molecule": "CS(=O)(=O)CC(=O)COO", "weakest_bond": "O-O", "bond_dissociation_enthalpy_kcal_per_mol": 46.2}